Vibrations (calculated, isolated molecules, harmonic)

CC(=O)N[C@H]1CCC[C@@H]2CC[C@H]21, C10H17NO:

Frequencies (harmonic, cm-1): 52, 55, 77, 92, 192, 205, 221, 282, 329, 356, 391, 402, 447, 453, 542, 585, 611, 637, 709, 771, 792, 837, 862, 902, 911, 938, 960, 980, 999, 1014, 1028, 1051, 1059, 1075, 1107, 1119, 1163, 1178, 1193, 1210, 1234, 1241, 1260, 1265, 1268, 1293, 1310, 1317, 1349, 1370, 1377, 1394, 1402, 1412, 1426, 1479, 1486, 1488, 1492, 1496, 1504, 1510, 1544, 1745, 2997, 3007, 3011, 3026, 3036, 3054, 3058, 3072, 3074, 3077, 3082, 3084, 3120, 3135, 3139, 3150, 3658
Zero-point energy: 163.3 kcal/mol
Entropy at 298.15 K (vibrations below 60 cm^-1 counted as 60): 447.7 J/(mol K)
Rotational constants (GHz): 1.392, 0.716, 0.576

CC(=O)N[C@H]1CCC[C@@H]2CC[C@@H]21, C10H17NO:

Frequencies (harmonic, cm-1): 33, 51, 65, 90, 167, 181, 247, 277, 316, 347, 383, 406, 443, 469, 512, 604, 628, 635, 667, 760, 815, 866, 893, 901, 914, 940, 957, 978, 999, 1005, 1022, 1058, 1065, 1080, 1094, 1142, 1146, 1172, 1190, 1220, 1238, 1245, 1260, 1263, 1272, 1278, 1320, 1328, 1349, 1370, 1379, 1399, 1400, 1403, 1415, 1478, 1484, 1488, 1493, 1496, 1504, 1509, 1546, 1741, 3013, 3017, 3027, 3031, 3051, 3055, 3060, 3064, 3065, 3069, 3086, 3093, 3116, 3130, 3133, 3155, 3646
Zero-point energy: 163.3 kcal/mol
Entropy at 298.15 K (vibrations below 60 cm^-1 counted as 60): 451.4 J/(mol K)
Rotational constants (GHz): 1.692, 0.597, 0.509

COC(=O)[C@H]1CO[C@@H](C(=O)OC)C1, C8H12O5:

Frequencies (harmonic, cm-1): 23, 44, 94, 114, 117, 143, 160, 164, 198, 235, 273, 306, 345, 373, 414, 436, 593, 656, 673, 730, 780, 828, 857, 880, 952, 960, 965, 1007, 1033, 1044, 1081, 1108, 1154, 1186, 1186, 1206, 1211, 1220, 1224, 1245, 1255, 1258, 1300, 1328, 1381, 1387, 1410, 1478, 1480, 1487, 1497, 1497, 1508, 1509, 1530, 1788, 1805, 3066, 3067, 3076, 3085, 3095, 3112, 3130, 3150, 3152, 3156, 3181, 3182
Zero-point energy: 128.0 kcal/mol
Entropy at 298.15 K (vibrations below 60 cm^-1 counted as 60): 476.0 J/(mol K)
Rotational constants (GHz): 1.096, 0.708, 0.535